Calculated conformers (gas phase, atoms numbered as in the SMILES, hydrogens last, from a machine-learned potential, ±0.1 kcal/mol):

**O=CNC(=O)Nc1ccc(C(F)(F)F)cc1**

conformer: shape | ΔE (kcal/mol)
1: O1-C2-N3-C4 0°; C2-N3-C4-O5 180°; N3-C4-N6-C7 -180°; C4-N6-C7-C8 0°; C9-C10-C11-F12 151°; hydrogen bond N6-H···O1 1.86 Å | 0.00
2: O1-C2-N3-C4 179°; C2-N3-C4-O5 -1°; N3-C4-N6-C7 -179°; C4-N6-C7-C8 -8°; C9-C10-C11-F12 148° | 5.59

**CS[C@@]1(F)C[C@@H](S(C)(=O)=O)N[C@@H]1C(N)=O**

1: C1-S2-C3-F4 -175°; C5-C6-S7-C8 175°; N11-C12-C13-N14 171°; C12-C13-N14-H27 169° | 0.00
2: C1-S2-C3-F4 -58°; C5-C6-S7-C8 176°; N11-C12-C13-N14 171°; C12-C13-N14-H27 20° | 0.12
3: C1-S2-C3-F4 -56°; C5-C6-S7-C8 67°; N11-C12-C13-N14 178°; C12-C13-N14-H27 20°; hydrogen bond N11-H···O15 2.12 Å | 1.15
4: C1-S2-C3-F4 162°; C5-C6-S7-C8 -75°; N11-C12-C13-N14 -20°; C12-C13-N14-H27 -12° | 4.20